Geometry and vibrations, computed (gas phase, Å, at the energy minimum):

C[S@@](=O)/C=C/C=C\C=C/C(F)F, C8H10F2OS

22
C8H10F2OS
C -1.5020 -3.8863 1.7810
S -0.4676 -3.6486 0.3278
O -1.3569 -3.1937 -0.7642
C 0.3844 -2.2196 0.9372
C 0.2777 -1.0655 0.2678
C 0.9777 0.1407 0.6581
C 0.8912 1.3383 0.0390
C 0.0785 1.6125 -1.1310
C -0.0196 2.7888 -1.7691
C 0.6937 4.0377 -1.3971
F 1.4185 4.4836 -2.4608
F -0.2106 5.0159 -1.1104
H -0.8697 -4.0606 2.6501
H -2.1196 -4.7593 1.5864
H -2.1173 -2.9988 1.9105
H 1.0216 -2.3649 1.8017
H -0.3759 -1.0642 -0.5964
H 1.6203 0.0647 1.5270
H 1.4726 2.1490 0.4556
H -0.5052 0.7926 -1.5272
H -0.6599 2.8856 -2.6358
H 1.3682 3.9522 -0.5500

Vibrational wavenumbers, cm⁻¹: 23, 28, 45, 59, 114, 138, 182, 200, 231, 241, 294, 319, 363, 411, 424, 468, 527, 561, 598, 691, 700, 756, 787, 809, 843, 951, 967, 972, 976, 1003, 1014, 1084, 1086, 1120, 1143, 1165, 1210, 1259, 1285, 1320, 1331, 1371, 1372, 1431, 1454, 1472, 1481, 1606, 1664, 1697, 3044, 3131, 3152, 3161, 3161, 3171, 3174, 3185, 3192, 3201
Zero-point energy: 4.514 eV
Entropy at 298.15 K (vibrations below 60 cm^-1 counted as 60): 488.0 J/(mol K)
Rotational constants (GHz): 2.547, 0.208, 0.204

C[S@@](=O)/C=C/C=C\C=C\C(F)F, C8H10F2OS

22
C8H10F2OS
C -0.5095 4.3487 0.5976
S -0.7185 3.3420 -0.8792
O 0.6324 2.9010 -1.2941
C -1.4872 1.9692 -0.0637
C -0.8812 0.7763 -0.0952
C -1.4526 -0.4203 0.4864
C -0.8758 -1.6407 0.4841
C 0.4128 -1.9650 -0.0941
C 0.9241 -3.2022 -0.0797
C 2.2472 -3.5098 -0.6758
F 2.1157 -4.4363 -1.6652
F 3.0672 -4.0648 0.2592
H -1.4872 4.5705 1.0224
H 0.1126 3.8005 1.3012
H -0.0209 5.2674 0.2834
H -2.4642 2.1451 0.3710
H 0.0840 0.7367 -0.5866
H -2.4219 -0.3145 0.9581
H -1.4084 -2.4597 0.9518
H 0.9873 -1.1711 -0.5559
H 0.3964 -4.0364 0.3664
H 2.7477 -2.6369 -1.0922

Vibrational wavenumbers, cm⁻¹: 29, 38, 47, 81, 127, 135, 179, 191, 219, 245, 284, 305, 361, 396, 409, 465, 517, 537, 588, 671, 693, 761, 780, 835, 875, 951, 964, 975, 995, 1017, 1027, 1084, 1094, 1119, 1163, 1171, 1210, 1256, 1285, 1307, 1330, 1352, 1373, 1407, 1453, 1454, 1472, 1612, 1667, 1706, 3044, 3104, 3151, 3156, 3161, 3167, 3172, 3175, 3179, 3184
Zero-point energy: 4.507 eV
Entropy at 298.15 K (vibrations below 60 cm^-1 counted as 60): 488.0 J/(mol K)
Rotational constants (GHz): 1.712, 0.227, 0.213

C[C@H]1CC[C@@H](c2cccs2)CC1, C11H16S

28
C11H16S
C -0.6006 0.3000 3.0210
C -0.5367 -1.0010 2.2262
C -1.5941 -1.0507 1.1205
C -1.2866 -0.0955 -0.0286
C 0.0989 -0.3717 -0.6203
C 0.4073 0.5188 -1.7838
C 0.6539 0.1579 -3.0795
C 0.9126 1.2657 -3.9349
C 0.8581 2.4560 -3.2715
S 0.4934 2.2333 -1.6119
C 1.1649 -0.2855 0.4764
C 0.8512 -1.2388 1.6257
H -1.5904 0.4360 3.4579
H 0.1277 0.2908 3.8323
H -0.3918 1.1717 2.4016
H -0.7439 -1.8181 2.9225
H -2.5783 -0.8287 1.5381
H -1.6414 -2.0692 0.7234
H -2.0419 -0.1873 -0.8107
H -1.3233 0.9406 0.3186
H 0.0997 -1.3963 -1.0098
H 0.6487 -0.8720 -3.4057
H 1.1276 1.1813 -4.9888
H 1.0104 3.4466 -3.6642
H 1.2166 0.7443 0.8398
H 2.1436 -0.5135 0.0516
H 1.6127 -1.1492 2.4035
H 0.9018 -2.2653 1.2503

Vibrational wavenumbers, cm⁻¹: 20, 66, 103, 172, 195, 240, 245, 316, 329, 370, 392, 458, 460, 530, 598, 602, 650, 705, 709, 767, 778, 796, 836, 856, 876, 897, 912, 950, 972, 994, 1009, 1015, 1060, 1077, 1098, 1098, 1107, 1159, 1200, 1210, 1214, 1229, 1275, 1299, 1322, 1327, 1358, 1369, 1371, 1383, 1387, 1394, 1415, 1419, 1483, 1486, 1488, 1490, 1506, 1511, 1515, 1579, 3005, 3014, 3017, 3030, 3031, 3034, 3038, 3066, 3068, 3079, 3083, 3105, 3114, 3203, 3222, 3255
Zero-point energy: 6.696 eV
Entropy at 298.15 K (vibrations below 60 cm^-1 counted as 60): 436.7 J/(mol K)
Rotational constants (GHz): 1.998, 0.450, 0.432